## Geometry and vibrations (computed, gas phase, Å, at the energy minimum)

### CC(=O)c1cc(B(O)O)no1, C5H6BNO4

Harmonic vibrations (cm^-1): 49, 65, 95, 112, 130, 189, 232, 280, 388, 446, 491, 523, 558, 584, 606, 640, 656, 683, 730, 868, 945, 965, 981, 1011, 1032, 1047, 1048, 1077, 1190, 1281, 1329, 1400, 1421, 1470, 1480, 1480, 1509, 1618, 1760, 3053, 3125, 3173, 3292, 3839, 3859
Zero-point energy: 315 kJ/mol
Entropy at 298.15 K (vibrations below 60 cm^-1 counted as 60): 428.8 J/(mol K)
Rotational constants (GHz): 3.073, 0.563, 0.477

17
CC(=O)c1cc(B(O)O)no1
N 0.098 1.327 0.704
H 0.820 0.886 -3.255
C -0.067 0.260 -3.340
H -0.080 -0.253 -4.296
O 0.022 -1.066 3.492
H -0.931 0.919 -3.254
O 0.053 1.082 -0.655
H -0.103 -1.952 0.523
C -0.031 -0.253 -0.844
O -0.160 -1.952 -2.426
O 0.159 1.286 3.588
C -0.043 -0.894 0.352
C -0.092 -0.757 -2.237
H 0.048 -0.986 4.448
H 0.187 2.061 3.020
B 0.077 0.137 2.874
C 0.042 0.156 1.306

### CC(=O)c1cc(Br)no1, C5H4BrNO2

Harmonic vibrations (cm^-1): 58, 114, 124, 132, 251, 280, 307, 439, 493, 538, 644, 647, 684, 839, 941, 947, 982, 1007, 1047, 1071, 1198, 1288, 1382, 1403, 1446, 1471, 1479, 1622, 1762, 3053, 3125, 3174, 3298
Zero-point energy: 223 kJ/mol
Entropy at 298.15 K (vibrations below 60 cm^-1 counted as 60): 394.3 J/(mol K)
Rotational constants (GHz): 4.222, 0.480, 0.432

13
CC(=O)c1cc(Br)no1
C -0.786 1.632 -1.566
C 0.452 1.066 -1.178
H -0.605 -2.197 1.113
H 0.844 -2.206 2.158
C 0.137 -1.582 1.622
Br -1.062 2.936 -2.860
C 0.083 0.185 -0.213
C 0.881 -0.745 0.625
N -1.806 1.145 -0.905
H 1.438 1.275 -1.546
H -0.405 -0.940 2.316
O 2.081 -0.785 0.469
O -1.253 0.216 -0.035

### CC(=O)c1cc(C(N)=O)no1, C6H6N2O3

Harmonic vibrations (cm^-1): 47, 64, 116, 117, 134, 219, 243, 265, 304, 438, 474, 524, 534, 566, 628, 654, 682, 687, 789, 873, 951, 982, 1008, 1019, 1047, 1067, 1105, 1198, 1284, 1339, 1401, 1470, 1480, 1481, 1507, 1624, 1627, 1762, 1776, 3053, 3124, 3174, 3302, 3602, 3745
Zero-point energy: 320 kJ/mol
Entropy at 298.15 K (vibrations below 60 cm^-1 counted as 60): 425.9 J/(mol K)
Rotational constants (GHz): 3.179, 0.600, 0.506

17
CC(=O)c1cc(C(N)=O)no1
N 0.236 1.381 -0.208
O -0.781 -3.035 -0.493
C -0.741 -1.980 -1.086
C 0.156 -0.585 0.909
H -1.939 -1.070 -2.601
N 1.168 2.883 1.882
C -0.267 -0.773 -0.367
H 1.510 3.458 2.628
H -1.482 -2.768 -2.908
O -0.225 0.395 -1.050
O 1.172 1.015 3.179
C -1.146 -1.813 -2.521
C 0.969 1.569 2.117
H 0.975 3.275 0.979
C 0.459 0.797 0.946
H 0.240 -1.306 1.699
H -0.303 -1.443 -3.105